# Computed geometry and vibrations (gas phase, Å, at the energy minimum)

## CO[C@@H]1CCC[C@@H](NS(=O)(=O)c2nnno2)C1, C8H14N4O4S

31
CO[C@@H]1CCC[C@@H](NS(=O)(=O)c2nnno2)C1
O 1.73 2.39 -3.25
C 0.04 -1.27 0.18
C -2.58 -0.59 -1.10
H 0.01 -1.41 -0.90
H -1.74 -0.49 -1.79
C 0.75 0.30 2.01
C -1.32 -1.10 2.29
H 2.45 -0.75 -0.40
H 0.08 0.86 0.06
H -0.77 -1.93 2.75
C 1.59 1.40 -2.39
H 1.21 1.27 2.20
O 3.89 1.15 -1.30
N 0.81 2.04 -4.30
H 1.40 -0.46 2.45
S 2.55 1.39 -0.88
O 2.15 2.57 -0.20
O -2.22 -0.34 0.24
H -1.80 -2.33 0.58
C 0.68 0.07 0.51
N 0.26 0.97 -3.97
H -3.33 0.15 -1.36
N 0.72 0.50 -2.75
H 0.64 -2.08 0.61
H -0.59 0.35 3.70
C -1.37 -1.34 0.79
H -1.26 1.04 2.23
H -2.34 -1.13 2.68
N 2.03 0.12 -0.09
H -3.02 -1.59 -1.21
C -0.65 0.22 2.62

Vibrational wavenumbers, cm⁻¹: 22, 35, 53, 76, 88, 120, 132, 138, 188, 233, 241, 267, 280, 324, 336, 358, 379, 394, 434, 440, 469, 519, 546, 580, 629, 638, 682, 689, 747, 814, 831, 870, 903, 920, 953, 957, 973, 1022, 1034, 1052, 1058, 1076, 1104, 1119, 1131, 1160, 1174, 1188, 1219, 1221, 1248, 1269, 1293, 1318, 1322, 1350, 1360, 1373, 1388, 1396, 1401, 1408, 1428, 1440, 1470, 1480, 1482, 1489, 1497, 1506, 1513, 1522, 1524, 2992, 3003, 3023, 3025, 3038, 3052, 3067, 3070, 3095, 3098, 3101, 3104, 3141, 3592
Zero-point energy: 154.0 kcal/mol
Entropy at 298.15 K (vibrations below 60 cm^-1 counted as 60): 537.4 J/(mol K)
Rotational constants (GHz): 0.667, 0.321, 0.242

## CS[C@@H]1CO[C@@H](C(F)(F)F)C1, C6H9F3OS

20
CS[C@@H]1CO[C@@H](C(F)(F)F)C1
C 0.11 -1.33 -1.23
H 1.50 -1.41 0.42
H -0.29 2.80 1.89
S 0.92 0.73 2.09
H -1.98 0.18 0.64
C 0.21 0.32 0.48
F 0.06 0.57 -2.64
H 0.08 1.24 -0.09
C 0.19 -0.76 -2.63
F -0.75 -1.26 -3.43
O -1.19 -1.09 -0.74
C -0.25 1.99 2.62
H 0.11 2.38 3.56
H 1.93 -0.19 -0.78
H -1.25 1.58 2.77
C 1.10 -0.66 -0.27
F 1.38 -1.04 -3.18
H -1.07 -1.19 1.33
H 0.29 -2.41 -1.33
C -1.10 -0.45 0.53

Vibrational wavenumbers, cm⁻¹: 42, 62, 75, 122, 144, 176, 228, 242, 273, 331, 392, 431, 501, 534, 584, 662, 737, 751, 810, 854, 923, 961, 977, 980, 986, 1030, 1073, 1108, 1140, 1170, 1200, 1226, 1248, 1275, 1311, 1318, 1325, 1350, 1362, 1390, 1440, 1478, 1492, 1500, 1528, 3025, 3046, 3062, 3071, 3078, 3125, 3135, 3141, 3149
Zero-point energy: 95.2 kcal/mol
Entropy at 298.15 K (vibrations below 60 cm^-1 counted as 60): 443.5 J/(mol K)
Rotational constants (GHz): 2.219, 0.488, 0.465

## COC(=O)[C@@H]1CCC[C@H]1Cc1ccccc1, C14H18O2

34
COC(=O)[C@@H]1CCC[C@H]1Cc1ccccc1
C -2.46 1.05 2.01
H 2.82 -2.43 -0.69
H -2.38 1.36 -1.84
C 1.24 0.30 -0.51
H 0.64 -1.74 -0.76
C -1.63 2.14 -1.88
H -3.94 -1.06 -0.19
C 0.46 -1.29 1.33
C 2.59 0.39 -1.22
C 2.65 -1.64 0.04
C -3.18 -0.63 0.45
H 2.51 -0.09 -2.20
C 3.50 -0.41 -0.30
C -1.92 -1.22 0.51
H 0.40 -2.35 1.60
H -0.43 0.89 2.70
H -1.32 2.29 -2.91
H -2.02 3.06 -1.45
C 1.18 -1.16 -0.01
H 2.92 1.42 -1.38
C -1.20 0.46 2.07
H -1.71 -2.10 -0.09
C 0.09 0.64 -1.42
H 4.46 -0.67 -0.76
H 3.71 0.17 0.60
O -0.51 1.79 -1.06
C -3.45 0.51 1.20
H -4.43 0.97 1.15
H 1.23 0.99 0.34
O -0.25 -0.02 -2.37
C -0.92 -0.68 1.32
H 2.90 -2.06 1.02
H 1.06 -0.81 2.11
H -2.66 1.94 2.59

Vibrational wavenumbers, cm⁻¹: 27, 44, 47, 56, 96, 121, 146, 158, 191, 247, 257, 287, 330, 352, 383, 409, 410, 493, 550, 577, 628, 631, 710, 739, 748, 767, 818, 829, 858, 865, 885, 921, 937, 942, 971, 985, 987, 1004, 1018, 1024, 1050, 1053, 1076, 1090, 1106, 1124, 1149, 1172, 1185, 1189, 1200, 1211, 1228, 1232, 1247, 1264, 1299, 1315, 1325, 1330, 1342, 1347, 1357, 1360, 1386, 1411, 1478, 1485, 1492, 1494, 1496, 1498, 1504, 1516, 1533, 1631, 1653, 1783, 3022, 3039, 3047, 3050, 3057, 3062, 3062, 3077, 3094, 3105, 3112, 3145, 3169, 3171, 3175, 3184, 3193, 3205
Zero-point energy: 184.5 kcal/mol
Entropy at 298.15 K (vibrations below 60 cm^-1 counted as 60): 514.4 J/(mol K)
Rotational constants (GHz): 0.834, 0.441, 0.349

## CO[C@@]1(P(C)C)CCCCC[C@@H]2OC[C@@H](C(=O)O)[C@]21S, C14H25O4PS

45
CO[C@@]1(P(C)C)CCCCC[C@@H]2OC[C@@H](C(=O)O)[C@]21S
S -0.53 -0.29 -2.67
C 1.21 -1.30 -0.77
H -0.24 1.84 2.25
C 2.40 -0.65 -1.47
H 2.87 -1.45 -2.05
C -1.07 -1.97 -0.58
H 1.71 0.54 1.35
H -1.87 1.16 2.46
C 0.58 1.62 -0.17
H 2.07 0.09 -2.20
C 1.82 1.43 0.73
H -2.15 2.92 1.26
H -2.06 -1.88 -1.01
C 3.14 1.35 -0.03
H -3.23 0.16 1.26
C -0.53 0.55 -0.03
C 3.46 -0.04 -0.56
C -0.21 -0.71 -0.90
H 0.86 1.66 -1.22
H -4.37 0.94 0.14
H -3.34 3.26 -0.00
H -0.30 -4.02 -0.73
O -0.16 -2.77 1.49
C -3.45 0.36 0.21
H -0.43 -3.03 2.38
H -0.48 0.40 3.26
H 0.15 2.59 0.05
C -0.81 0.92 2.36
O 1.09 -2.62 -1.33
O -2.36 -2.41 1.41
C -1.28 -2.35 0.88
H -3.63 -0.60 -0.27
H 3.64 -0.72 0.29
O -0.58 0.02 1.29
P -2.16 1.31 -0.68
H -1.66 3.67 -0.27
H 1.42 -1.41 0.30
H 3.95 1.66 0.64
H 3.14 2.06 -0.85
H 0.33 -1.21 -3.14
C -2.31 2.93 0.18
H 1.87 2.27 1.42
H -0.63 -3.22 -2.29
C -0.26 -3.07 -1.27
H 4.41 0.01 -1.11

Vibrational wavenumbers, cm⁻¹: 52, 70, 90, 108, 116, 126, 130, 140, 146, 170, 182, 191, 204, 215, 228, 240, 244, 248, 267, 280, 289, 296, 310, 321, 336, 364, 378, 393, 405, 443, 448, 472, 527, 568, 611, 626, 676, 684, 723, 740, 775, 787, 805, 813, 835, 837, 866, 869, 877, 889, 903, 925, 953, 965, 979, 992, 1013, 1018, 1041, 1059, 1070, 1098, 1118, 1122, 1132, 1142, 1154, 1157, 1183, 1184, 1199, 1232, 1248, 1254, 1276, 1279, 1297, 1307, 1321, 1329, 1340, 1349, 1354, 1371, 1373, 1386, 1394, 1397, 1404, 1417, 1457, 1467, 1475, 1478, 1483, 1489, 1492, 1499, 1503, 1514, 1516, 1525, 1530, 1802, 2659, 3019, 3020, 3034, 3040, 3043, 3048, 3049, 3050, 3053, 3066, 3068, 3074, 3087, 3098, 3100, 3105, 3111, 3121, 3128, 3133, 3139, 3148, 3159, 3775
Zero-point energy: 239.7 kcal/mol
Entropy at 298.15 K (vibrations below 60 cm^-1 counted as 60): 623.4 J/(mol K)
Rotational constants (GHz): 0.356, 0.311, 0.253

## CO[C@@]1(P(C)C)CCCCC[C@@H]2OC[C@H](C(=O)O)[C@@]21S, C14H25O4PS

45
CO[C@@]1(P(C)C)CCCCC[C@@H]2OC[C@H](C(=O)O)[C@@]21S
O -0.44 0.06 3.84
C -0.89 -2.14 -2.11
H 3.02 1.42 -1.55
H -0.86 -0.54 4.46
H -3.34 -0.33 0.72
H -1.78 1.40 -2.81
C -0.90 1.27 -2.18
H -0.61 3.08 -1.06
C 1.18 0.11 2.10
H -1.05 -3.23 0.50
C -1.43 0.59 -0.91
H -1.97 1.34 -0.33
H 2.17 2.08 0.62
P 0.33 -1.64 -0.81
C 1.30 2.60 -1.97
H -0.94 -1.41 -2.91
H 1.65 2.66 -3.00
C 1.84 1.16 0.13
O 2.79 0.13 0.42
H 3.20 -0.66 2.28
H 0.48 -2.90 1.30
H -1.06 1.73 2.34
C -2.62 -1.11 0.96
H 1.68 3.50 -1.47
C 2.39 -0.63 1.55
H 2.16 -1.65 1.25
C 0.38 -0.70 3.09
O 0.53 -1.88 3.31
H -1.90 -2.34 -1.74
H 1.55 0.97 2.67
H -0.50 -3.07 -2.52
C 1.95 1.36 -1.37
C 0.01 -3.05 0.34
H 0.45 -3.93 -0.13
O -1.33 -0.60 1.20
C -0.52 -0.16 0.09
S -0.29 2.32 1.41
H 1.62 0.46 -1.88
C -0.23 2.63 -1.98
H -2.92 -1.58 1.90
H -2.64 -1.87 0.18
C 0.51 0.76 0.84
H -0.55 3.30 -2.78
H -2.17 -0.14 -1.23
H -0.24 0.60 -2.74

Vibrational wavenumbers, cm⁻¹: 73, 87, 96, 107, 119, 129, 131, 146, 161, 168, 180, 201, 209, 211, 222, 226, 240, 248, 256, 272, 275, 291, 312, 324, 339, 354, 374, 400, 417, 442, 474, 489, 516, 533, 566, 595, 640, 676, 683, 714, 720, 757, 775, 806, 818, 838, 859, 874, 888, 906, 930, 938, 952, 967, 976, 1001, 1014, 1044, 1045, 1068, 1090, 1107, 1124, 1140, 1142, 1148, 1151, 1177, 1180, 1192, 1213, 1222, 1227, 1246, 1267, 1309, 1315, 1317, 1322, 1337, 1343, 1348, 1372, 1378, 1388, 1396, 1406, 1408, 1424, 1444, 1467, 1469, 1470, 1482, 1485, 1489, 1492, 1494, 1508, 1514, 1518, 1526, 1542, 1804, 2717, 2968, 3024, 3029, 3035, 3036, 3042, 3050, 3053, 3054, 3054, 3060, 3063, 3081, 3101, 3102, 3108, 3109, 3113, 3116, 3119, 3130, 3145, 3169, 3769
Zero-point energy: 239.8 kcal/mol
Entropy at 298.15 K (vibrations below 60 cm^-1 counted as 60): 620.2 J/(mol K)
Rotational constants (GHz): 0.385, 0.303, 0.263

## O=C(OCS)c1cccc(CO)c1, C9H10O3S

23
O=C(OCS)c1cccc(CO)c1
H 3.09 -2.01 -2.63
H 3.98 -2.52 0.45
H 2.66 -3.25 -0.52
C 0.76 0.63 1.25
H -3.20 0.71 -1.44
H -3.08 2.41 -0.99
O -4.12 1.32 0.33
C 3.23 -2.35 -0.32
H -1.16 -0.45 -1.32
C -3.05 1.40 -0.60
H -4.10 0.45 0.73
C -1.31 1.86 1.15
C -0.08 1.61 1.75
O 0.91 -1.84 -1.41
C -1.71 1.12 0.04
H 0.22 2.19 2.62
H 1.72 0.43 1.70
C 1.21 -1.18 -0.45
S 4.12 -1.84 -1.79
C 0.37 -0.11 0.14
C -0.87 0.14 -0.46
O 2.37 -1.34 0.22
H -1.97 2.61 1.55

Vibrational wavenumbers, cm⁻¹: 27, 33, 53, 103, 134, 165, 175, 256, 282, 303, 319, 350, 403, 421, 440, 498, 521, 619, 681, 709, 722, 768, 786, 827, 835, 890, 934, 957, 985, 1002, 1008, 1018, 1067, 1076, 1114, 1132, 1186, 1204, 1223, 1300, 1312, 1317, 1346, 1370, 1374, 1421, 1467, 1483, 1514, 1523, 1635, 1659, 1771, 2716, 3031, 3096, 3108, 3180, 3185, 3192, 3202, 3224, 3834
Zero-point energy: 110.8 kcal/mol
Entropy at 298.15 K (vibrations below 60 cm^-1 counted as 60): 472.4 J/(mol K)
Rotational constants (GHz): 1.901, 0.291, 0.265